# Geometry (computed, gas phase, Å, at the energy minimum)

31
C10H14FN3O2S
H -0.286 3.396 -1.838
C 0.145 1.368 -1.249
C 1.467 0.963 0.913
H -1.408 0.023 1.681
H -0.873 -0.091 -2.401
C -1.074 -0.901 2.153
C -0.752 2.413 -1.895
H -0.321 -0.641 2.898
C 0.736 -1.521 0.340
C -0.507 -1.850 1.145
F 0.831 3.095 0.207
C -0.502 -0.013 -1.377
H 1.341 -2.428 0.344
C 1.582 -0.464 0.991
C 0.409 -1.209 -1.127
C 0.418 1.774 0.195
H -1.922 -1.365 2.648
H -0.895 2.150 -2.947
S 3.331 0.480 2.312
H 1.096 1.374 -1.790
H -1.052 -4.606 0.165
O -0.517 -3.814 0.089
N -1.123 -2.967 1.036
N 2.390 1.600 1.613
N 2.595 -0.854 1.752
H -1.388 -0.066 -0.742
H -0.063 -2.099 -1.539
H -2.494 3.179 -1.462
H -0.519 1.740 0.753
O -1.997 2.403 -1.205
H 1.352 -1.069 -1.663
SMILES: C/C(=N/O)[C@H]1CC[C@@H](CO)[C@H](F)c2nsnc21

31
C10H14FN3O2S
C -1.728 1.177 -0.434
C 1.374 0.334 -0.448
H 0.423 -1.536 -0.745
C -0.453 -0.615 0.990
H -0.913 0.305 -2.219
H -1.439 1.951 0.283
O 2.938 -3.613 1.106
H -0.183 0.148 1.723
H -2.535 -0.194 0.975
H 2.082 -0.252 2.341
C -1.720 -0.195 0.249
H 2.104 -1.925 2.941
C -0.764 1.209 -1.618
H -1.972 -0.962 -0.491
H -3.379 0.898 -1.800
C 1.774 -1.752 0.843
H 3.040 -4.423 0.602
S 2.909 2.080 -0.971
N 1.422 2.341 -1.575
H -0.685 -1.523 1.549
C -3.151 1.490 -0.904
F -1.065 2.279 -2.451
C 2.389 -1.269 2.118
N 2.640 0.650 -0.241
H -3.851 1.188 -0.127
H 3.473 -1.300 2.036
C 0.762 -0.925 0.097
C 0.677 1.313 -1.220
N 2.016 -2.895 0.325
O -3.392 2.862 -1.123
H -2.792 3.153 -1.812
SMILES: C/C(=N\O)[C@H]1CC[C@H](CO)[C@@H](F)c2nsnc21

29
C10H15F3O
F 1.882 2.370 1.855
H -1.769 1.925 -1.594
C 0.672 0.381 1.448
H 2.173 -0.246 -1.526
F -0.133 2.281 2.614
C -1.845 1.000 -2.172
C -0.330 -0.545 2.074
H -0.776 1.389 0.236
C -0.054 -1.794 2.441
H 1.621 -0.144 1.329
H -0.659 -0.961 -0.570
H -0.579 -0.516 -2.975
H -3.617 0.493 -1.533
C 0.045 -0.218 -0.947
H -2.195 1.262 -3.174
O -2.746 0.095 -1.545
H 2.566 -2.623 -1.221
H 0.812 -2.856 -0.680
C 0.961 1.543 2.373
H 0.884 1.651 -0.284
H -1.332 -0.150 2.201
H 0.936 -2.210 2.314
H -0.813 -2.430 2.874
F 1.429 1.136 3.557
C 1.365 -0.889 -1.186
C -0.497 0.319 -2.277
C 1.596 -2.191 -1.019
C 0.187 0.898 0.090
H 0.216 1.029 -2.705
SMILES: C=C[C@H](CCO)C[C@H](C=C)C(F)(F)F

19
C5H11NOSi
N 0.191 -3.065 -0.160
C 0.100 -1.974 -0.535
H -0.350 0.962 2.899
H -1.208 -1.415 -3.371
H -1.553 0.900 -2.718
H -0.440 1.351 -0.206
H 0.378 2.309 2.028
Si -1.474 -0.496 -2.255
H -1.206 0.036 0.683
H 1.777 0.696 0.722
H 1.367 1.306 3.088
O 1.118 -0.205 -1.758
H 1.895 -0.292 -1.198
H -2.710 -0.874 -1.547
H 1.030 -0.651 1.570
C 0.854 0.363 1.204
C 0.546 1.288 2.373
C -0.281 0.345 0.189
C -0.033 -0.585 -1.006
SMILES: CCC[C@](O)([SiH3])C#N

20
C7H12O
H 2.052 -1.020 -0.550
O 1.918 -2.141 -2.295
H -1.447 0.360 2.023
H -1.695 -1.061 -0.145
H 0.921 0.545 0.108
H 2.033 -2.773 -0.394
C -0.733 2.262 1.212
H -0.406 -2.822 -1.031
C 1.586 -1.933 -0.925
H -1.954 1.435 -0.403
C -0.621 -0.913 -0.220
H -1.559 2.828 1.636
C -0.148 0.409 0.268
C 0.107 -1.920 -0.716
C -0.909 1.675 -0.204
H -0.501 2.224 -1.051
H 0.178 2.854 1.284
H 1.444 -1.482 -2.807
C -0.507 0.823 1.720
H 0.240 0.652 2.492
SMILES: OC/C=C\C1CCC1

21
C4H14NPSi
H -0.983 -1.811 -1.525
C 0.826 0.688 -0.390
H 1.115 -0.411 2.642
Si -0.105 -0.683 0.500
C -0.373 -2.111 -0.672
N 0.966 2.704 -2.227
H 1.898 -1.616 1.622
H 1.093 3.453 -1.563
C 0.931 -1.236 1.953
H 1.104 1.464 0.330
H -1.624 0.827 1.753
H 1.754 0.263 -0.785
H 0.825 3.065 -3.156
H -0.876 -2.939 -0.170
H -2.272 -0.811 1.690
H -2.400 0.243 0.283
H -1.069 2.057 -1.036
P -0.067 1.413 -1.812
C -1.752 -0.046 1.111
H 0.577 -2.483 -1.059
H 0.433 -2.031 2.510
SMILES: C[Si](C)(C)C[P@H]N